## Conformers (computed, gas phase, atoms numbered as in the SMILES, hydrogens last, ±0.4 kJ/mol)

### CCc1cccc(SC[C@H]2CCC[C@H]3CCC[C@H]3[C@@H]2C(=O)O)c1

| conformer | shape | ΔE (kJ/mol) |
| --- | --- | --- |
| 1 | C1-C2-C3-C4 -91°; C6-C7-S8-C9 31°; C7-S8-C9-C10 66°; S8-C9-C10-C11 68°; C18-C19-C20-O21 135° | 0.0 |
| 2 | C1-C2-C3-C4 91°; C6-C7-S8-C9 21°; C7-S8-C9-C10 66°; S8-C9-C10-C11 66°; C18-C19-C20-O21 123° | 1.4 |
| 3 | C1-C2-C3-C4 -83°; C6-C7-S8-C9 12°; C7-S8-C9-C10 72°; S8-C9-C10-C11 71°; C18-C19-C20-O21 -52° | 2.6 |
| 4 | C1-C2-C3-C4 -85°; C6-C7-S8-C9 -36°; C7-S8-C9-C10 -63°; S8-C9-C10-C11 169°; C18-C19-C20-O21 -79° | 3.2 |
| 5 | C1-C2-C3-C4 84°; C6-C7-S8-C9 -3°; C7-S8-C9-C10 -174°; S8-C9-C10-C11 -65°; C18-C19-C20-O21 -74° | 6.0 |

### CCc1cccc(SC[C@H]2CCC[C@H]3CCC[C@@H]3[C@@H]2C(=O)O)c1

| conformer | shape | ΔE (kJ/mol) |
| --- | --- | --- |
| 1 | C1-C2-C3-C4 109°; C6-C7-S8-C9 -72°; C7-S8-C9-C10 -72°; S8-C9-C10-C11 165°; C18-C19-C20-O21 -74° | 0.0 |
| 2 | C1-C2-C3-C4 81°; C6-C7-S8-C9 -77°; C7-S8-C9-C10 -60°; S8-C9-C10-C11 168°; C18-C19-C20-O21 -112° | 3.8 |
| 3 | C1-C2-C3-C4 12°; C6-C7-S8-C9 32°; C7-S8-C9-C10 59°; S8-C9-C10-C11 62°; C18-C19-C20-O21 -77° | 3.8 |
| 4 | C1-C2-C3-C4 94°; C6-C7-S8-C9 111°; C7-S8-C9-C10 -61°; S8-C9-C10-C11 163°; C18-C19-C20-O21 -99° | 12.4 |
| 5 | C1-C2-C3-C4 -94°; C6-C7-S8-C9 -30°; C7-S8-C9-C10 -61°; S8-C9-C10-C11 162°; C18-C19-C20-O21 -101° | 12.9 |

### CCCC(=O)c1cccc(N(C)C)c1

| conformer | shape | ΔE (kJ/mol) |
| --- | --- | --- |
| 1 | C1-C2-C3-C4 -180°; C2-C3-C4-O5 0°; C3-C4-C6-C7 2°; C9-C10-N11-C12 19° | 0.0 |
| 2 | C1-C2-C3-C4 -71°; C2-C3-C4-O5 -8°; C3-C4-C6-C7 6°; C9-C10-N11-C12 19° | 0.4 |
| 3 | C1-C2-C3-C4 71°; C2-C3-C4-O5 9°; C3-C4-C6-C7 -3°; C9-C10-N11-C12 20° | 0.4 |
| 4 | C1-C2-C3-C4 -179°; C2-C3-C4-O5 100°; C3-C4-C6-C7 -8°; C9-C10-N11-C12 -18° | 2.8 |
| 5 | C1-C2-C3-C4 -179°; C2-C3-C4-O5 -1°; C3-C4-C6-C7 -178°; C9-C10-N11-C12 -18° | 2.9 |

### CP(C)C[C@H]1SCC[C@]2(/C=N\O)CCC[C@@H]12

| conformer | shape | ΔE (kJ/mol) |
| --- | --- | --- |
| 1 | C1-P2-C4-C5 80°; P2-C4-C5-S6 75°; C8-C9-C10-N11 -60°; C10-N11-O12-H31 -180°; C4 on C5 axial; C10 on C9 axial; C13 on C9 equatorial; C15 on C16 equatorial | 0.0 |
| 2 | C1-P2-C4-C5 -160°; P2-C4-C5-S6 175°; C8-C9-C10-N11 -57°; C10-N11-O12-H31 -179°; C4 on C5 axial; C10 on C9 axial; C13 on C9 equatorial; C15 on C16 equatorial | 0.8 |
| 3 | C1-P2-C4-C5 162°; P2-C4-C5-S6 67°; C8-C9-C10-N11 -152°; C10-N11-O12-H31 178°; C4 on C5 axial; C10 on C9 axial; C13 on C9 equatorial; C15 on C16 equatorial | 8.4 |
| 4 | C1-P2-C4-C5 115°; P2-C4-C5-S6 163°; C8-C9-C10-N11 -59°; C10-N11-O12-H31 -180°; C4 on C5 axial; C10 on C9 axial; C13 on C9 equatorial; C15 on C16 equatorial | 9.4 |
| 5 | C1-P2-C4-C5 175°; P2-C4-C5-S6 83°; C8-C9-C10-N11 -152°; C10-N11-O12-H31 179°; C4 on C5 axial; C10 on C9 axial; C13 on C9 equatorial; C15 on C16 equatorial | 9.7 |

### CP(C)C[C@H]1SCC[C@@]2(/C=N/O)CCC[C@H]12

| conformer | shape | ΔE (kJ/mol) |
| --- | --- | --- |
| 1 | C1-P2-C4-C5 -165°; P2-C4-C5-S6 -67°; C8-C9-C10-N11 -130°; C10-N11-O12-H31 -179°; C4 on C5 equatorial; C10 on C9 axial; C13 on C9 equatorial; C15 on C16 equatorial | 0.0 |
| 2 | C1-P2-C4-C5 -94°; P2-C4-C5-S6 67°; C8-C9-C10-N11 15°; C10-N11-O12-H31 179°; C4 on C5 equatorial; C10 on C9 axial; C13 on C9 equatorial; C15 on C16 equatorial | 0.9 |
| 3 | C1-P2-C4-C5 62°; P2-C4-C5-S6 53°; C8-C9-C10-N11 14°; C10-N11-O12-H31 179°; C4 on C5 equatorial; C10 on C9 axial; C13 on C9 equatorial; C15 on C16 equatorial | 1.0 |
| 4 | C1-P2-C4-C5 -93°; P2-C4-C5-S6 67°; C8-C9-C10-N11 -130°; C10-N11-O12-H31 -178°; C4 on C5 equatorial; C10 on C9 axial; C13 on C9 equatorial; C15 on C16 equatorial | 1.0 |
| 5 | C1-P2-C4-C5 -74°; P2-C4-C5-S6 153°; C8-C9-C10-N11 -124°; C10-N11-O12-H31 180°; C4 on C5 equatorial; C10 on C9 axial; C13 on C9 equatorial; C15 on C16 equatorial | 2.4 |

### Cc1nc(CN)cs1

| conformer | shape | ΔE (kJ/mol) |
| --- | --- | --- |
| 1 | N3-C4-C5-N6 59°; C4-C5-N6-H14 60° | 0.0 |
| 2 | N3-C4-C5-N6 -59°; C4-C5-N6-H14 172° | 3.8 |
| 3 | N3-C4-C5-N6 -74°; C4-C5-N6-H14 -65° | 11.0 |